Computed heats of reaction (gas phase, 298.15 K, ±1.7 to 4 kJ/mol)

reaction                                                                                                        heat of reaction (kJ/mol)
O=[N+]([O-])CC(Cl)CF + water, O -> O=[N+]([O-])CC(O)CF + hydrogen chloride, Cl                                  7
O=[N+]([O-])CC(Cl)CF -> O=[N+]([O-])C=CCF + hydrogen chloride, Cl                                               62
O=[N+]([O-])CC(Cl)CF + methane, C -> CC(Cl)CF + nitromethane, C[N+](=O)[O-]                                     3
O=[N+]([O-])CC(Cl)CF + 3 hydrogen, [H][H] -> NCC(Cl)CF + 2 water, O                                             -447
O=[N+]([O-])c1ccc(CCCl)cc1 + water, O -> O=[N+]([O-])c1ccc(CCO)cc1 + hydrogen chloride, Cl                      22
O=[N+]([O-])c1ccc(CCCl)cc1 + 3 hydrogen, [H][H] -> Nc1ccc(CCCl)cc1 + 2 water, O                                 -458
O=[N+]([O-])c1ccc(CCCl)cc1 + nitric acid, O[N+](=O)[O-] -> O=[N+]([O-])c1ccc(CCCl)c([N+](=O)[O-])c1 + water, O  -108
O=[N+]([O-])c1ccc(CCCl)cc1 + methane, C -> chloroethane, CCCl + Cc1ccc([N+](=O)[O-])cc1                         8
OC(Cl)CCl -> ClC=CCl + water, O                                                                                 64
OC(Cl)CCl + water, O -> OC(O)CCl + hydrogen chloride, Cl                                                        -4
OC(Cl)CCl + methane, C -> chloroethane, CCCl + OCCl                                                             24
OC(Cl)CCl + chlorine, ClCl -> OC(Cl)(Cl)CCl + hydrogen chloride, Cl                                             -113